Dissociation curves of N#CC[P@@H]CCl and uracil, O=c1cc[nH]c(=O)[nH]1, N···H, computed (isolated molecules, molecules kept rigid in the shapes that they have in contact, zero with the same shapes far apart, machine-learned potential, ±0.4 kJ/mol)

distance (Å)  energy (kJ/mol)
1.56          -24.5
1.76          -45.1
1.96          -49.7
2.16          -47.1
2.36          -41.9
2.66          -33.3
2.96          -26.0
3.46          -17.2
3.96          -11.6
4.96          -5.9
5.96          -3.4
7.96          -1.5